A relaxed molecule, calculated positions (Å). Atoms in no particular order

atom,x (Å),y (Å),z (Å)
H1,1.655,-2.981,-2.259
H2,0.105,0.683,2.866
C3,-0.301,1.885,1.050
C4,0.678,-2.767,-2.687
H5,1.523,2.598,2.086
H6,-1.784,-0.020,0.857
H7,0.099,3.720,2.240
C8,-0.400,1.573,2.518
H9,1.372,0.615,0.656
H10,-0.388,-2.830,-0.800
C11,0.463,0.956,0.152
H12,-1.223,-1.934,-2.061
O13,0.374,-0.955,-1.196
H14,0.810,-2.087,-3.526
N15,-1.441,-0.667,0.155
H16,0.252,-3.696,-3.061
C17,-0.239,-2.167,-1.652
H18,-1.169,2.350,0.602
C19,0.450,2.720,2.046
C20,-0.312,-0.267,-0.264
H21,0.793,1.468,-0.753
H22,-1.319,1.804,3.032

Bonds of each atom but hydrogen, with their lengths:
C3: C8 1.504, C11 1.501, H18 1.082, C19 1.501
C4: H1 1.088, H14 1.088, H16 1.088, C17 1.507
C8: H2 1.081, C3 1.504, C19 1.504, H22 1.078
C11: C3 1.501, H9 1.094, C20 1.506, H21 1.091
O13: C17 1.433, C20 1.346
N15: H6 1.014, C20 1.269
C17: C4 1.507, H10 1.090, H12 1.091, O13 1.433
C19: C3 1.501, H5 1.081, H7 1.077, C8 1.504
C20: C11 1.506, O13 1.346, N15 1.269

Double bond: N15=C20

SMILES: CCOC(=N)CC1CC1

Atoms in the order of the SMILES: C4, C17, O13, C20, N15, C11, C3, C8, C19